Isomers (calculated, gas phase, 298.15 K)

C13H14F3NO (±1.2 kJ/mol):

isomer	enthalpy above the lowest of these (kJ/mol)
CN(C)/C=C\[C@H](C=O)c1ccc(C(F)(F)F)cc1	13
CN(C)/C=C/[C@H](C=O)c1ccc(C(F)(F)F)cc1	0

C10H6ClN3O2 (±3 kJ/mol):

isomer	enthalpy above the lowest of these (kJ/mol)
O=[N+]([O-])c1ccc(-c2ccnc(Cl)n2)cc1	88
N#Cc1nc2cccc(NO)c2c(O)c1Cl	0

C11H19FO2 (±3 kJ/mol):

isomer	enthalpy above the lowest of these (kJ/mol)
CO[C@H]1CC[C@H]2CC[C@@](F)(CCO)[C@H]21	38
CCO[C@H]1CCO[C@H]2CC[C@@H](F)C[C@H]12	23
CC(=O)[C@H]1CC[C@@H]([C@H](C)O)C[C@H](F)C1	0

C13H16Si (±1 kJ/mol):

isomer	enthalpy above the lowest of these (kJ/mol)
[SiH3][C@@H]1C=C[C@@H](Cc2ccccc2)C=C1	4
[SiH3][C@@H]1C=C[C@H](Cc2ccccc2)C=C1	0

C14H21N (±3 kJ/mol):

isomer	enthalpy above the lowest of these (kJ/mol)
CC(C)C/C=C/c1cccc(N(C)C)c1	44
CC(C)(C)C/C=C/c1cccc(CN)c1	0

C13H19BO6 (±1.3 kJ/mol):

isomer	enthalpy above the lowest of these (kJ/mol)
OB(O)[C@H]1[C@H]2C[C@](O)(Oc3ccco3)CC[C@@H]2C[C@@H]1O	43
OB(O)[C@H]1[C@H]2C[C@@](O)(Oc3ccco3)CC[C@H]2C[C@@H]1O	17
OB(O)[C@H]1[C@H]2C[C@](O)(Oc3ccco3)CC[C@H]2C[C@@H]1O	8
OB(O)[C@H]1[C@H]2C[C@](O)(Oc3ccco3)CC[C@H]2C[C@H]1O	0

C4H7NO2SSi (±0.8 kJ/mol):

isomer	enthalpy above the lowest of these (kJ/mol)
O=C1NC(=O)[C@@H](S)[C@H]1[SiH3]	4
O=C1NC(=O)[C@H](S)[C@H]1[SiH3]	0

C11H21N3 (±3 kJ/mol):

isomer	enthalpy above the lowest of these (kJ/mol)
NN[C@]12CCC[C@H]1[C@H]1NCCC[C@@H]1C2	45
C[C@H](CCN)[C@H]1CCNC[C@@H](C#N)C1	18
C1C[C@H]2CCNCN[C@@]23CNC[C@H]3C1	14
C1CN[C@H]2[C@H]3NCC[C@@H]3CCN[C@@H]2C1	1
C1CC[C@]23NCNC[C@H]2CC[C@@H]3NC1	0